**Computed conformers (isolated molecules, atoms numbered as in the SMILES, hydrogens last, machine-learned potential, ±0.1 kcal/mol)**

**CSCOC(=O)[C@@H](N)C=O**

conformer,shape,energy above the lowest (kcal/mol)
1,C1-S2-C3-O4 -71°; S2-C3-O4-C5 -177°; C3-O4-C5-O6 -1°; O4-C5-C7-N8 172°; C5-C7-N8-H17 6°; hydrogen bond N8-H···O6 2.24 Å; hydrogen bond N8-H···O10 2.21 Å,0.00
2,C1-S2-C3-O4 72°; S2-C3-O4-C5 -155°; C3-O4-C5-O6 -7°; O4-C5-C7-N8 160°; C5-C7-N8-H17 37°,0.30
3,C1-S2-C3-O4 71°; S2-C3-O4-C5 82°; C3-O4-C5-O6 5°; O4-C5-C7-N8 -11°; C5-C7-N8-H17 -10°; hydrogen bond N8-H···O10 2.18 Å,0.61
4,C1-S2-C3-O4 70°; S2-C3-O4-C5 -178°; C3-O4-C5-O6 -3°; O4-C5-C7-N8 -17°; C5-C7-N8-H17 157°,1.32
5,C1-S2-C3-O4 -71°; S2-C3-O4-C5 179°; C3-O4-C5-O6 0°; O4-C5-C7-N8 -9°; C5-C7-N8-H17 -12°; hydrogen bond N8-H···O10 2.19 Å,1.41

19
CSCOC(=O)[C@@H](N)C=O conformer 1, 0.00 kcal/mol
C 2.74 0.90 -1.89
S 2.47 -0.86 -1.63
C 0.70 -0.86 -1.49
O 0.32 -0.25 -0.24
C -1.00 -0.26 0.00
O -1.83 -0.72 -0.74
C -1.31 0.37 1.35
N -2.72 0.54 1.57
C -0.63 -0.45 2.44
O -1.25 -0.93 3.36
H 3.81 1.04 -2.03
H 2.22 1.24 -2.79
H 2.41 1.47 -1.03
H 0.24 -0.31 -2.30
H 0.36 -1.89 -1.51
H -0.77 1.33 1.35
H -3.23 0.12 0.80
H -2.98 0.06 2.42
H 0.45 -0.57 2.34

19
CSCOC(=O)[C@@H](N)C=O conformer 2, 0.30 kcal/mol
C -0.40 1.44 2.68
S -1.91 0.47 2.47
C -1.91 0.37 0.69
O -0.85 -0.52 0.26
C -0.40 -0.31 -0.98
O -0.88 0.45 -1.78
C 0.85 -1.14 -1.24
N 1.15 -1.35 -2.64
C 2.05 -0.46 -0.60
O 1.98 0.48 0.15
H 0.44 0.94 2.21
H -0.53 2.43 2.25
H -0.23 1.52 3.75
H -1.75 1.34 0.24
H -2.86 -0.04 0.38
H 0.74 -2.11 -0.74
H 0.91 -0.51 -3.16
H 0.57 -2.09 -3.02
H 3.01 -0.90 -0.91

19
CSCOC(=O)[C@@H](N)C=O conformer 3, 0.61 kcal/mol
C -2.93 -0.48 0.50
S -1.98 0.61 1.57
C -0.56 -0.44 1.86
O 0.26 -0.59 0.69
C 1.14 0.41 0.49
O 1.31 1.33 1.25
C 1.88 0.29 -0.83
N 1.77 -0.95 -1.56
C 1.42 1.47 -1.67
O 0.95 1.33 -2.77
H -3.85 0.04 0.26
H -3.17 -1.41 1.01
H -2.38 -0.68 -0.42
H -0.88 -1.45 2.10
H 0.01 -0.01 2.67
H 2.92 0.51 -0.57
H 1.32 -1.66 -1.00
H 1.21 -0.79 -2.38
H 1.55 2.46 -1.20

19
CSCOC(=O)[C@@H](N)C=O conformer 4, 1.32 kcal/mol
C 3.10 1.14 -0.18
S 2.88 -0.54 -0.79
C 1.55 -1.04 0.28
O 0.35 -0.33 -0.08
C -0.71 -0.59 0.69
O -0.71 -1.39 1.60
C -1.95 0.17 0.27
N -1.69 1.29 -0.60
C -2.94 -0.85 -0.28
O -3.55 -0.67 -1.30
H 2.19 1.73 -0.33
H 3.38 1.14 0.87
H 3.90 1.58 -0.77
H 1.78 -0.82 1.33
H 1.39 -2.11 0.16
H -2.39 0.51 1.21
H -2.53 1.49 -1.13
H -0.98 1.03 -1.28
H -3.08 -1.75 0.34

**CC(=O)N[C@@H]1CC[C@H](c2cccs2)C1=O**

conformer,shape,energy above the lowest (kcal/mol)
1,C1-C2-N4-C5 -174°; C2-N4-C5-C6 -78°; C7-C8-C9-C10 -11°,0.00
2,C1-C2-N4-C5 -174°; C2-N4-C5-C6 -79°; C7-C8-C9-C10 139°,0.02
3,C1-C2-N4-C5 -175°; C2-N4-C5-C6 -76°; C7-C8-C9-C10 136°,0.04
4,C1-C2-N4-C5 -171°; C2-N4-C5-C6 -79°; C7-C8-C9-C10 -112°,0.40
5,C1-C2-N4-C5 -171°; C2-N4-C5-C6 -75°; C7-C8-C9-C10 -174°,2.23

**C#Cc1ccc(OCC)cn1**

conformer,shape,energy above the lowest (kcal/mol)
1,C5-C6-O7-C8 0°; C6-O7-C8-C9 180°,0.00
2,C5-C6-O7-C8 -179°; C6-O7-C8-C9 180°,0.00
3,C5-C6-O7-C8 -180°; C6-O7-C8-C9 79°,1.12
4,C5-C6-O7-C8 3°; C6-O7-C8-C9 78°,1.15

**C=CN(C#CCO)[C@@H]1CCC[C@H](OC(=O)[C@@H]2CCCCN2)N1**

conformer,shape,energy above the lowest (kcal/mol)
1,C1-C2-N3-C4 -3°; C5-C6-O7-H28 -44°; C2-N3-C8-C9 64°; C11-C12-O13-C14 84°; C12-O13-C14-O15 -3°; N3 on C8 equatorial; O13 on C12 equatorial; C14 on C16 equatorial,0.00
2,C1-C2-N3-C4 1°; C5-C6-O7-H28 44°; C2-N3-C8-C9 61°; C11-C12-O13-C14 85°; C12-O13-C14-O15 -3°,0.86
3,C1-C2-N3-C4 -3°; C5-C6-O7-H28 178°; C2-N3-C8-C9 -157°; C11-C12-O13-C14 168°; C12-O13-C14-O15 0°; N3 on C8 equatorial; O13 on C12 equatorial; C14 on C16 equatorial,1.44
4,C1-C2-N3-C4 5°; C5-C6-O7-H28 -38°; C2-N3-C8-C9 58°; C11-C12-O13-C14 81°; C12-O13-C14-O15 0°; N3 on C8 equatorial; O13 on C12 equatorial; C14 on C16 equatorial,2.29
5,C1-C2-N3-C4 -4°; C5-C6-O7-H28 -43°; C2-N3-C8-C9 66°; C11-C12-O13-C14 169°; C12-O13-C14-O15 -1°; hydrogen bond N21-H···O15 2.20 Å; hydrogen bond N22-H···O15 2.29 Å,2.67